## Deprotonation enthalpies (computed, isolated molecules, 298.15 K, machine-learned potential, ±2 kJ/mol)

### O=C(NCC(F)(F)F)c1ccccc1

ion formed: atom; deprotonation enthalpy (kJ/mol)
O=C([N-]CC(F)(F)F)c1ccccc1: N; 1428

### CC(=O)NC1CCC(C(C)(C)C)C1=O

CC(=O)NC1CC[C-](C(C)(C)C)C1=O: C; 1472
CC(=O)N[C-]1CCC(C(C)(C)C)C1=O: C; 1474
CC(=O)[N-]C1CCC(C(C)(C)C)C1=O: N; 1481
[CH2-]C(=O)NC1CCC(C(C)(C)C)C1=O: C; 1561

### COC(=O)CCF

COC(=O)[CH-]CF: C; 1507

### C=CC(=O)CCCO

C=CC(=O)[CH-]CCO: C; 1458

### C#Cn1ccc(OC)n1

[C-]#Cn1ccc(OC)n1: C; 1535